# Computed geometry (isolated molecules, Å, at the energy minimum)

28
C8H16O2SSi
O -3.88 -0.19 -0.92
C -3.08 1.17 1.14
H 2.01 2.27 -0.11
H 2.29 1.88 -1.80
C 0.31 -0.33 0.89
H 1.21 1.18 2.05
H -2.66 -2.12 0.40
C -0.71 -1.40 0.84
C -1.97 -1.29 0.41
H 3.88 -0.66 -0.87
Si 1.48 -0.11 -0.59
O -1.64 0.89 -1.00
H 1.55 -0.98 -2.88
H 0.64 2.11 -1.22
H 3.53 -0.25 0.81
C 0.45 0.42 1.99
H -0.12 -0.68 -2.38
H 0.74 -2.12 -1.82
H 3.09 -1.84 0.17
C 0.85 -1.06 -2.05
C 1.62 1.71 -0.96
H -0.19 0.29 2.86
H -3.76 0.61 1.77
H -2.16 1.42 1.67
H -3.56 2.06 0.75
S -2.66 0.18 -0.26
H -0.40 -2.38 1.18
C 3.15 -0.78 -0.07
SMILES: C=C(/C=C\S(C)(=O)=O)[Si](C)(C)C

20
C7H10N2O
H -1.35 -2.71 -1.39
C 0.74 1.96 -0.98
H -1.29 -4.13 -0.30
H 0.16 -3.12 -0.60
H 0.31 2.95 -0.83
H 0.59 1.70 -2.03
C -0.02 0.97 -0.16
H -0.58 2.18 1.49
H 2.65 0.98 -0.82
C -0.89 -0.83 0.62
H 2.76 2.68 -1.27
C -0.93 -3.12 -0.47
C -1.14 0.14 1.56
H 2.40 2.23 0.40
C 2.23 1.96 -0.65
H -1.65 0.10 2.50
N -0.57 1.27 1.05
C -1.30 -2.24 0.69
O -1.92 -2.66 1.65
N -0.19 -0.30 -0.45
SMILES: CCc1nc(C(C)=O)c[nH]1